# Reaction thermochemistry, computed (isolated molecules, 298.15 K, ±0.8 kcal/mol)

{"reaction": "CC(C)(C)c1ccc(CN)cc1 + ClCl (chlorine) → CC(C)(C)c1ccc(C(N)Cl)cc1 + Cl (hydrogen chloride)", "type": "chlorination of a saturated carbon", "reaction_enthalpy_kcal_per_mol": -34.3}
{"reaction": "CC(C)(C)c1ccc(CN)cc1 + ClCl (chlorine) → CC(C)(CCl)c1ccc(CN)cc1 + Cl (hydrogen chloride)", "type": "chlorination of a saturated carbon", "reaction_enthalpy_kcal_per_mol": -28.6}
{"reaction": "CC(C)(C)c1ccc(CN)cc1 + C (methane) → CC(C)C (isobutane) + Cc1ccc(CN)cc1", "type": "exchange of groups with methane", "reaction_enthalpy_kcal_per_mol": 3.0}
{"reaction": "CC(C)(C)c1ccc(CN)cc1 + C (methane) → CC (ethane) + CC(C)c1ccc(CN)cc1", "type": "exchange of groups with methane", "reaction_enthalpy_kcal_per_mol": 3.7}
{"reaction": "CC(C)(C)c1ccc(O)cc1 + O[N+](=O)[O-] (nitric acid) → CC(C)(C)c1ccc(O)cc1[N+](=O)[O-] + O (water)", "type": "nitration of the aromatic ring with nitric acid", "reaction_enthalpy_kcal_per_mol": -23.7}
{"reaction": "CC(C)(C)c1ccc(O)cc1 + C (methane) → CC(C)C (isobutane) + Cc1ccc(O)cc1", "type": "exchange of groups with methane", "reaction_enthalpy_kcal_per_mol": 3.1}
{"reaction": "CC(C)(C)c1ccc(O)cc1 + ClCl (chlorine) → CC(C)(C)c1ccc(O)cc1Cl + Cl (hydrogen chloride)", "type": "chlorination of the aromatic ring", "reaction_enthalpy_kcal_per_mol": -26.1}
{"reaction": "CC(C)(C)c1ccc(O)cc1 + ClCl (chlorine) → CC(C)(C)c1ccc(O)c(Cl)c1 + Cl (hydrogen chloride)", "type": "chlorination of the aromatic ring", "reaction_enthalpy_kcal_per_mol": -31.1}
{"reaction": "CC(C)(C)c1ccc(P(=O)(O)O)cc1 + ClCl (chlorine) → CC(C)(C)c1ccc(P(=O)(O)O)cc1Cl + Cl (hydrogen chloride)", "type": "chlorination of the aromatic ring", "reaction_enthalpy_kcal_per_mol": -25.4}
{"reaction": "CC(C)(C)c1ccc(P(=O)(O)O)cc1 + C (methane) → CC (ethane) + CC(C)c1ccc(P(=O)(O)O)cc1", "type": "exchange of groups with methane", "reaction_enthalpy_kcal_per_mol": 3.8}
{"reaction": "CC(C)(C)c1ccc(P(=O)(O)O)cc1 + O[N+](=O)[O-] (nitric acid) → CC(C)(C)c1ccc(P(=O)(O)O)cc1[N+](=O)[O-] + O (water)", "type": "nitration of the aromatic ring with nitric acid", "reaction_enthalpy_kcal_per_mol": -22.6}
{"reaction": "CC(C)(C)c1ccc(P(=O)(O)O)cc1 + O[N+](=O)[O-] (nitric acid) → CC(C)(C)c1ccc(P(=O)(O)O)c([N+](=O)[O-])c1 + O (water)", "type": "nitration of the aromatic ring with nitric acid", "reaction_enthalpy_kcal_per_mol": -29.0}
{"reaction": "CC(C)(C)c1ccc(S)cc1 + O[N+](=O)[O-] (nitric acid) → CC(C)(C)c1ccc(S)c([N+](=O)[O-])c1 + O (water)", "type": "nitration of the aromatic ring with nitric acid", "reaction_enthalpy_kcal_per_mol": -28.3}
{"reaction": "CC(C)(C)c1ccc(S)cc1 + C (methane) → CC(C)C (isobutane) + Cc1ccc(S)cc1", "type": "exchange of groups with methane", "reaction_enthalpy_kcal_per_mol": 3.1}
{"reaction": "CC(C)(C)c1ccc(S)cc1 + ClCl (chlorine) → CC(C)(CCl)c1ccc(S)cc1 + Cl (hydrogen chloride)", "type": "chlorination of a saturated carbon", "reaction_enthalpy_kcal_per_mol": -28.5}
{"reaction": "CC(C)(C)c1ccc(S)cc1 + O[N+](=O)[O-] (nitric acid) → CC(C)(C)c1ccc(S)cc1[N+](=O)[O-] + O (water)", "type": "nitration of the aromatic ring with nitric acid", "reaction_enthalpy_kcal_per_mol": -23.2}
{"reaction": "CC(C)(C)c1ccc([N+](=O)[O-])cc1 + O[N+](=O)[O-] (nitric acid) → CC(C)(C)c1ccc([N+](=O)[O-])cc1[N+](=O)[O-] + O (water)", "type": "nitration of the aromatic ring with nitric acid", "reaction_enthalpy_kcal_per_mol": -20.9}
{"reaction": "CC(C)(C)c1ccc([N+](=O)[O-])cc1 + C (methane) → CC(C)C (isobutane) + Cc1ccc([N+](=O)[O-])cc1", "type": "exchange of groups with methane", "reaction_enthalpy_kcal_per_mol": 3.1}
{"reaction": "CC(C)(C)c1ccc([N+](=O)[O-])cc1 + ClCl (chlorine) → CC(C)(C)c1ccc([N+](=O)[O-])cc1Cl + Cl (hydrogen chloride)", "type": "chlorination of the aromatic ring", "reaction_enthalpy_kcal_per_mol": -24.5}
{"reaction": "CC(C)(C)c1ccc([N+](=O)[O-])cc1 + O[N+](=O)[O-] (nitric acid) → CC(C)(C)c1ccc([N+](=O)[O-])c([N+](=O)[O-])c1 + O (water)", "type": "nitration of the aromatic ring with nitric acid", "reaction_enthalpy_kcal_per_mol": -19.8}
{"reaction": "CC(C)(C)c1ccc([Si](C)(C)C)cc1 + O[N+](=O)[O-] (nitric acid) → CC(C)(C)c1ccc([Si](C)(C)C)cc1[N+](=O)[O-] + O (water)", "type": "nitration of the aromatic ring with nitric acid", "reaction_enthalpy_kcal_per_mol": -24.6}
{"reaction": "CC(C)(C)c1ccc([Si](C)(C)C)cc1 + C (methane) → CC (ethane) + CC(C)c1ccc([Si](C)(C)C)cc1", "type": "exchange of groups with methane", "reaction_enthalpy_kcal_per_mol": 3.7}
{"reaction": "CC(C)(C)c1ccc([Si](C)(C)C)cc1 + ClCl (chlorine) → CC(C)(C)c1ccc([Si](C)(C)C)cc1Cl + Cl (hydrogen chloride)", "type": "chlorination of the aromatic ring", "reaction_enthalpy_kcal_per_mol": -26.6}
{"reaction": "CC(C)(C)c1ccc([Si](C)(C)C)cc1 + ClCl (chlorine) → CC(C)(C)c1ccc([Si](C)(C)CCl)cc1 + Cl (hydrogen chloride)", "type": "chlorination of a saturated carbon", "reaction_enthalpy_kcal_per_mol": -26.0}